Relaxed molecules, calculated positions (Å). Atoms in the order of the SMILES, hydrogens last

21
C9H8N2O2
O -3.69 -0.83 -1.52
N -3.02 -0.15 -0.75
O -2.92 1.06 -0.79
C -2.29 -0.90 0.27
C -1.56 -0.25 1.14
C -0.82 0.43 1.96
C 0.61 0.83 1.68
C 1.11 0.35 0.34
C 2.05 -0.67 0.24
C 2.45 -1.10 -1.02
N 1.97 -0.60 -2.16
C 1.06 0.38 -2.05
C 0.60 0.88 -0.84
H -2.42 -1.96 0.19
H -1.25 0.77 2.90
H 0.67 1.91 1.73
H 1.25 0.44 2.48
H 2.47 -1.12 1.13
H 3.18 -1.89 -1.12
H 0.68 0.78 -2.98
H -0.15 1.66 -0.83

Bonds of each atom but hydrogen, with their lengths:
O1: N2 1.23
N2: O1 1.23, O3 1.21, C4 1.46
O3: N2 1.21
C4: N2 1.46, C5 1.31, H14 1.07
C5: C4 1.31, C6 1.30
C6: C5 1.30, C7 1.51, H15 1.09
C7: C6 1.51, C8 1.51, H16 1.08, H17 1.10
C8: C7 1.51, C9 1.39, C13 1.39
C9: C8 1.39, C10 1.39, H18 1.08
C10: C9 1.39, N11 1.33, H19 1.08
N11: C10 1.33, C12 1.34
C12: N11 1.34, C13 1.39, H20 1.08
C13: C8 1.39, C12 1.39, H21 1.08

Double bonds: O1=N2, C4=C5, C5=C6
Aromatic bonds: C8:C9, C8:C13, C9:C10, C10:N11, N11:C12, C12:C13

SMILES: O=[N+]([O-])C=C=CCc1ccncc1


17
C6H8O2S
O 2.03 -1.24 1.03
C 1.28 -0.88 1.90
O 1.48 -1.20 3.20
C 0.05 -0.08 1.75
C -0.42 0.39 0.58
C 0.15 0.20 -0.75
C 0.03 1.34 -1.74
C -0.76 0.09 -1.96
S -2.53 0.22 -1.84
H 2.29 -1.72 3.22
H -0.47 0.14 2.66
H -1.34 0.96 0.62
H 1.05 -0.39 -0.80
H -0.52 2.21 -1.42
H 0.87 1.53 -2.39
H -0.41 -0.58 -2.73
H -2.76 -0.99 -1.32

Bonds of each atom but hydrogen, with their lengths:
O1: C2 1.20
C2: O1 1.20, O3 1.35, C4 1.47
O3: C2 1.35, H10 0.96
C4: C2 1.47, C5 1.35, H11 1.07
C5: C4 1.35, C6 1.46, H12 1.08
C6: C5 1.46, C7 1.51, C8 1.52, H13 1.08
C7: C6 1.51, C8 1.49, H14 1.08, H15 1.08
C8: C6 1.52, C7 1.49, S9 1.78, H16 1.08
S9: C8 1.78, H17 1.34

Double bonds: O1=C2, C4=C5

SMILES: O=C(O)/C=C\[C@@H]1C[C@@H]1S


15
C4H9NO
C -0.12 -1.29 1.48
C -0.38 0.18 1.15
C 0.09 0.53 -0.23
C -0.57 -0.08 -1.43
N 1.06 1.35 -0.30
O 1.43 1.58 -1.65
H -0.60 -1.95 0.76
H 0.95 -1.50 1.46
H -0.49 -1.54 2.47
H 0.12 0.83 1.86
H -1.46 0.38 1.21
H 0.12 -0.75 -1.94
H -0.85 0.69 -2.14
H -1.45 -0.64 -1.14
H 2.14 2.21 -1.55

Bonds of each atom but hydrogen, with their lengths:
C1: C2 1.53, H7 1.09, H8 1.09, H9 1.09
C2: C1 1.53, C3 1.50, H10 1.08, H11 1.10
C3: C2 1.50, C4 1.50, N5 1.27
C4: C3 1.50, H12 1.09, H13 1.08, H14 1.08
N5: C3 1.27, O6 1.42
O6: N5 1.42, H15 0.95

Double bond: C3=N5

SMILES: CC/C(C)=N/O